## Conformers (computed, isolated molecules, atoms numbered as in the SMILES, hydrogens last, from a machine-learned potential, ±0.4 kJ/mol)

### C#C[C@H]1CC[C@@H]1O

conformer,shape,relative energy (kJ/mol)
1,C5-C6-O7-H15 176°,0.0
2,C5-C6-O7-H15 90°,3.7
3,C5-C6-O7-H15 -172°,11.2

### CO[C@H]1COC(=O)[C@H]1c1ccc(F)cc1

conformer,shape,relative energy (kJ/mol)
1,C1-O2-C3-C4 153°; C6-C8-C9-C10 40°,0.0
2,C1-O2-C3-C4 81°; C6-C8-C9-C10 -142°,1.9
3,C1-O2-C3-C4 166°; C6-C8-C9-C10 -142°,6.1
4,C1-O2-C3-C4 -61°; C6-C8-C9-C10 -34°,7.3
5,C1-O2-C3-C4 82°; C6-C8-C9-C10 -37°,8.1